Vibrations, computed (gas phase, harmonic)

**C[S@@](=O)[C@@H]1C(=O)NC(=O)[C@@H]1CF, C6H8FNO3S**

Frequencies (harmonic, cm-1): 45, 72, 86, 135, 166, 184, 198, 220, 263, 312, 328, 382, 415, 456, 558, 592, 629, 645, 668, 705, 727, 783, 876, 917, 956, 972, 990, 1054, 1083, 1117, 1158, 1183, 1202, 1222, 1263, 1299, 1342, 1346, 1369, 1380, 1426, 1455, 1466, 1537, 1797, 1844, 3050, 3051, 3085, 3124, 3145, 3152, 3174, 3626
Zero-point energy: 91.8 kcal/mol
Entropy at 298.15 K (vibrations below 60 cm^-1 counted as 60): 450.6 J/(mol K)
Rotational constants (GHz): 1.017, 0.836, 0.579

**C[S@@](=O)[C@@H]1C(=O)NC(=O)[C@H]1CF, C6H8FNO3S**

Frequencies (harmonic, cm-1): 31, 73, 96, 125, 142, 144, 207, 238, 258, 272, 333, 399, 431, 503, 569, 596, 624, 656, 660, 685, 762, 821, 874, 928, 957, 962, 978, 1035, 1094, 1114, 1139, 1191, 1198, 1245, 1256, 1325, 1334, 1347, 1369, 1377, 1420, 1460, 1475, 1515, 1801, 1846, 3045, 3054, 3081, 3104, 3145, 3151, 3160, 3618
Zero-point energy: 91.8 kcal/mol
Entropy at 298.15 K (vibrations below 60 cm^-1 counted as 60): 452.5 J/(mol K)
Rotational constants (GHz): 1.079, 0.714, 0.587

**COCOCOCC#N, C5H9NO3**

Frequencies (harmonic, cm-1): 41, 48, 64, 112, 151, 170, 242, 266, 345, 388, 447, 595, 598, 626, 906, 945, 959, 968, 1024, 1062, 1135, 1152, 1179, 1187, 1219, 1261, 1304, 1334, 1353, 1392, 1424, 1447, 1480, 1493, 1500, 1520, 1525, 1531, 2293, 3021, 3045, 3062, 3066, 3096, 3117, 3136, 3139, 3158
Zero-point energy: 92.2 kcal/mol
Entropy at 298.15 K (vibrations below 60 cm^-1 counted as 60): 419.7 J/(mol K)
Rotational constants (GHz): 5.110, 0.672, 0.642

**NCc1c[nH]c2cc(C3CC3)ccc12, C12H14N2**

Frequencies (harmonic, cm-1): 51, 70, 79, 130, 159, 200, 223, 245, 282, 309, 347, 394, 432, 454, 475, 533, 598, 636, 646, 669, 760, 773, 786, 797, 808, 824, 828, 857, 886, 902, 918, 929, 961, 969, 1050, 1058, 1073, 1078, 1095, 1105, 1132, 1150, 1178, 1183, 1206, 1231, 1262, 1284, 1327, 1351, 1366, 1378, 1395, 1411, 1444, 1475, 1492, 1496, 1512, 1551, 1597, 1620, 1667, 1677, 3045, 3090, 3144, 3147, 3165, 3168, 3172, 3186, 3230, 3243, 3249, 3492, 3573, 3697
Zero-point energy: 149.2 kcal/mol
Entropy at 298.15 K (vibrations below 60 cm^-1 counted as 60): 460.8 J/(mol K)
Rotational constants (GHz): 1.654, 0.378, 0.323

**COCC(=O)C[C@@H]1CO1, C6H10O3**

Frequencies (harmonic, cm-1): 26, 49, 72, 102, 113, 208, 230, 317, 375, 397, 473, 487, 612, 812, 834, 862, 883, 953, 1017, 1029, 1090, 1125, 1145, 1161, 1178, 1189, 1202, 1223, 1242, 1267, 1294, 1366, 1399, 1442, 1470, 1476, 1495, 1502, 1518, 1539, 1773, 2991, 3003, 3032, 3052, 3061, 3090, 3113, 3150, 3155, 3210
Zero-point energy: 98.4 kcal/mol
Entropy at 298.15 K (vibrations below 60 cm^-1 counted as 60): 420.5 J/(mol K)
Rotational constants (GHz): 3.472, 0.773, 0.666

**CN[C@@H]1CCC[C@@H](CSc2cccnc2C=O)O[C@@H]2CCSC[C@H]12, C18H26N2O2S2**

Frequencies (harmonic, cm-1): 8, 29, 36, 58, 64, 78, 100, 124, 141, 160, 167, 178, 192, 196, 205, 219, 229, 232, 268, 284, 293, 308, 313, 347, 356, 370, 397, 404, 425, 445, 482, 510, 521, 527, 542, 570, 584, 649, 680, 696, 704, 718, 749, 770, 778, 804, 808, 819, 836, 847, 872, 882, 907, 917, 949, 964, 982, 989, 1004, 1005, 1025, 1032, 1043, 1060, 1063, 1065, 1080, 1097, 1102, 1118, 1135, 1144, 1147, 1157, 1164, 1173, 1181, 1200, 1204, 1212, 1232, 1240, 1261, 1262, 1273, 1279, 1295, 1308, 1317, 1337, 1341, 1348, 1355, 1358, 1375, 1392, 1396, 1398, 1399, 1401, 1408, 1414, 1444, 1457, 1458, 1469, 1477, 1484, 1488, 1492, 1493, 1496, 1500, 1504, 1528, 1591, 1613, 1759, 2971, 2977, 2990, 3013, 3019, 3025, 3028, 3035, 3041, 3042, 3048, 3060, 3063, 3072, 3074, 3076, 3077, 3098, 3106, 3115, 3127, 3137, 3182, 3192, 3210, 3550
Zero-point energy: 266.0 kcal/mol
Entropy at 298.15 K (vibrations below 60 cm^-1 counted as 60): 663.6 J/(mol K)
Rotational constants (GHz): 0.313, 0.147, 0.115